## Bonds broken and formed, computed (isolated molecules, 298.15 K, bond dissociation enthalpies in kcal/mol, ±0.6 kcal/mol)

C=CCC(=O)c1cccc(C=C)c1 + OO (hydrogen peroxide) → C=Cc1cccc(C(=O)CC(=C)O)c1 + O (water)
Broken: C-H in C=CCC(=O)c1cccc(C=C)c1 107.8, O-O in OO (hydrogen peroxide) 50.1
Formed: C-O in C=Cc1cccc(C(=O)CC(=C)O)c1 110.1, H-O in O (water) 118.6
ΔH = 157.9 - 228.7 = -70.8 kcal/mol

C=CCC(=O)c1cccc(CO)c1 + N (ammonia) → C=CCN + O=Cc1cccc(CO)c1
Broken: C-C in C=CCC(=O)c1cccc(CO)c1 68.9, N-H in N (ammonia) 107.2
Formed: C-N in C=CCN 71.0, C-H in O=Cc1cccc(CO)c1 91.0
ΔH = 176.1 - 162.0 = 14.1 kcal/mol

C=CCC(=O)c1cccc(NC(C)=O)c1 + N (ammonia) → CC(N)=O (acetamide) + C=CCC(=O)c1cccc(N)c1
Broken: C-N in C=CCC(=O)c1cccc(NC(C)=O)c1 83.8, N-H in N (ammonia) 107.2
Formed: C-N in CC(N)=O (acetamide) 98.0, N-H in C=CCC(=O)c1cccc(N)c1 91.7
ΔH = 191.0 - 189.7 = 1.3 kcal/mol

C=CCC(=O)c1cccc(SC)c1 + CCl (chloromethane) → CSc1cccc(C(C)=O)c1 + C=CCCl
Broken: C-C in C=CCC(=O)c1cccc(SC)c1 69.2, C-Cl in CCl (chloromethane) 83.6
Formed: C-C in CSc1cccc(C(C)=O)c1 85.1, C-Cl in C=CCCl 69.4
ΔH = 152.8 - 154.5 = -1.7 kcal/mol

C=CCC(=O)c1cccc([N+](=O)[O-])c1 + ClCl (chlorine) → Cl (hydrogen chloride) + C=CCC(=O)c1ccc(Cl)c([N+](=O)[O-])c1
Broken: H-C in C=CCC(=O)c1cccc([N+](=O)[O-])c1 115.7, Cl-Cl in ClCl (chlorine) 57.8
Formed: H-Cl in Cl (hydrogen chloride) 103.0, C-Cl in C=CCC(=O)c1ccc(Cl)c([N+](=O)[O-])c1 92.6
ΔH = 173.5 - 195.6 = -22.1 kcal/mol

C=Cc1cccc(C(=O)CC#N)c1 + S (hydrogen sulfide) → C=Cc1cccc(S)c1 + N#CCC=O
Broken: C-C in C=Cc1cccc(C(=O)CC#N)c1 100.1, S-H in S (hydrogen sulfide) 90.9
Formed: C-S in C=Cc1cccc(S)c1 87.6, C-H in N#CCC=O 90.8
ΔH = 191.0 - 178.4 = 12.6 kcal/mol